**Reaction energies (calculated, gas phase, 298.15 K, ±0.8 kcal/mol)**

reaction	type	ΔH (kcal/mol)
CC(=O)C1CSC(F)OC1(O)NO + ClCl = O=C(CCl)C1CSC(F)OC1(O)NO + Cl	chlorination of a saturated carbon	-21.1
CC(=O)C1CSC(F)OC1(O)NO + ClCl = CC(=O)C1C(Cl)SC(F)OC1(O)NO + Cl	chlorination of a saturated carbon	-26.5
CC(=O)C1CSC(F)OC1(O)NO + CO = COC(C)(O)C1CSC(F)OC1(O)NO	addition of methanol to the carbonyl group	-6.3
Oc1ccccc1Cc1ccccc1 + ClCl = Oc1cc(Cl)ccc1Cc1ccccc1 + Cl	chlorination of the aromatic ring	-29.5
Oc1ccccc1Cc1ccccc1 + C = Cc1ccccc1 + Cc1ccccc1O	exchange of groups with methane	3.5
Oc1ccccc1Cc1ccccc1 + ClCl = Oc1ccccc1C(Cl)c1ccccc1 + Cl	chlorination of a saturated carbon	-28.0
Oc1ccccc1Cc1ccccc1 + O[N+](=O)[O-] = O=[N+]([O-])c1ccc(Cc2ccccc2)c(O)c1 + O	nitration of the aromatic ring with nitric acid	-30.8
C=NOC(=O)CB(O)O + C = C=NOC=O + CCB(O)O	exchange of groups with methane	13.9
C=NOC(=O)CB(O)O + ClCl = C=NOC(=O)C(Cl)B(O)O + Cl	chlorination of a saturated carbon	-21.8
C=NOC(=O)CB(O)O + C = C=NOC(C)=O + CB(O)O	exchange of groups with methane	5.8
C=NOC(=O)CB(O)O + [H][H] = CNOC(=O)CB(O)O	hydrogenation of the C=N bond	-21.9
N#Cc1ccc(C2OC2c2ccco2)cc1 + C = C#N + Cc1ccc(C2OC2c2ccco2)cc1	exchange of groups with methane	8.9
N#Cc1ccc(C2OC2c2ccco2)cc1 + ClCl = N#Cc1ccc(C2(Cl)OC2c2ccco2)cc1 + Cl	chlorination of a saturated carbon	-28.8
N#Cc1ccc(C2OC2c2ccco2)cc1 + ClCl = N#Cc1ccc(C2OC2c2ccco2)cc1Cl + Cl	chlorination of the aromatic ring	-27.2
N#Cc1ccc(C2OC2c2ccco2)cc1 + O[N+](=O)[O-] = N#Cc1ccc(C2OC2c2ccco2)cc1[N+](=O)[O-] + O	nitration of the aromatic ring with nitric acid	-22.6
CC(C)(C)C(N)C(=O)OCC(F)(F)F + C = CC(F)(F)F + COC(=O)C(N)C(C)(C)C	exchange of groups with methane	-1.3
CC(C)(C)C(N)C(=O)OCC(F)(F)F + C = CCOC(=O)C(N)C(C)(C)C + FC(F)F	exchange of groups with methane	4.1
CC(C)(C)C(N)C(=O)OCC(F)(F)F + O = CC(C)(C)C(N)C(=O)O + OCC(F)(F)F	hydrolysis of the C(=O)-O bond	2.1
CC(C)(C)C(N)C(=O)OCC(F)(F)F + ClCl = CC(C)(CCl)C(N)C(=O)OCC(F)(F)F + Cl	chlorination of a saturated carbon	-28.6
N#CNC(=O)NB(O)O + O = NC(=O)NC(=O)NB(O)O	addition of water to the C≡N bond	-34.8
N#CNC(=O)NB(O)O + O = N#CN + O=C(O)NB(O)O	hydrolysis of the C(=O)-N bond	-2.4
N#CNC(=O)NB(O)O + O = N#CNC(=O)O + NB(O)O	hydrolysis of the C(=O)-N bond	9.0